## Enthalpies of isomers of C12H20S, calculated (gas phase, 298.15 K, machine-learned potential, ±1 kJ/mol)

| isomer | enthalpy above the lowest of these (kJ/mol) |
| --- | --- |
| C=C[C@@H](S/C=C/C(C)(C)C)C1CC1 | 0 |
| C=C[C@@H](S/C=C\C(C)(C)C)C1CC1 | 8 |